Computed positions (Å) and forces (eV/Å, ±0.009), distorted molecules. Atoms in the order of the SMILES, hydrogens last

CC(C)CC(O)(O)c1ccc(N)cc1:

Energy above the relaxed shape: 0.46 eV

| atom | x (Å) | y (Å) | z (Å) | Fx (eV/Å) | Fy (eV/Å) | Fz (eV/Å) |
| --- | --- | --- | --- | --- | --- | --- |
| C1 | 2.50 | 0.26 | 1.28 | -0.02 | 0.01 | -0.01 |
| C2 | 1.67 | -0.88 | 0.70 | 0.01 | 0.00 | 0.01 |
| C3 | 2.51 | -2.15 | 0.64 | -0.02 | -0.02 | -0.02 |
| C4 | 0.39 | -1.17 | 1.48 | -0.09 | 0.06 | -0.15 |
| C5 | -0.69 | -0.09 | 1.48 | 0.16 | 1.02 | -0.75 |
| O6 | -0.31 | 1.05 | 2.22 | 0.05 | -0.08 | 0.25 |
| O7 | -1.80 | -0.70 | 2.10 | 0.04 | 0.19 | -0.37 |
| C8 | -1.00 | 0.48 | 0.04 | -2.53 | -7.89 | 2.96 |
| C9 | -1.74 | -0.46 | -0.77 | 0.64 | 1.64 | -0.38 |
| C10 | -2.05 | -0.08 | -2.07 | -0.10 | -0.59 | 0.44 |
| C11 | -1.65 | 1.17 | -2.55 | 0.36 | 0.67 | 0.17 |
| N12 | -1.90 | 1.53 | -3.87 | -0.03 | -0.05 | -0.05 |
| C13 | -0.94 | 2.02 | -1.70 | -0.28 | 0.14 | -0.88 |
| C14 | -0.64 | 1.63 | -0.40 | 1.62 | 4.65 | -1.42 |
| H15 | 1.97 | 1.20 | 1.27 | 0.01 | -0.02 | 0.00 |
| H16 | 2.77 | 0.04 | 2.32 | 0.00 | 0.00 | 0.00 |
| H17 | 3.43 | 0.37 | 0.72 | 0.00 | 0.00 | 0.00 |
| H18 | 1.39 | -0.61 | -0.32 | 0.00 | 0.00 | -0.01 |
| H19 | 2.80 | -2.47 | 1.64 | 0.00 | 0.00 | 0.00 |
| H20 | 1.95 | -2.97 | 0.18 | 0.02 | 0.02 | 0.01 |
| H21 | 3.42 | -2.00 | 0.07 | 0.00 | 0.00 | 0.00 |
| H22 | -0.07 | -2.07 | 1.07 | 0.01 | -0.01 | 0.01 |
| H23 | 0.63 | -1.39 | 2.53 | -0.02 | 0.01 | -0.01 |
| H24 | -0.07 | 0.74 | 3.09 | 0.02 | 0.05 | 0.05 |
| H25 | -2.52 | -0.06 | 2.07 | 0.01 | -0.01 | 0.02 |
| H26 | -2.07 | -1.43 | -0.40 | 0.14 | 0.14 | 0.20 |
| H27 | -2.60 | -0.75 | -2.71 | -0.01 | 0.00 | -0.04 |
| H28 | -1.94 | 2.52 | -4.03 | 0.01 | -0.01 | 0.00 |
| H29 | -2.70 | 1.07 | -4.28 | -0.01 | 0.00 | 0.01 |
| H30 | -0.62 | 2.99 | -2.06 | -0.01 | -0.01 | -0.03 |
| H31 | -0.09 | 2.30 | 0.24 | 0.04 | 0.11 | -0.04 |

C[S@@](=O)/C=C/[C@H](O)c1ccc(C#N)cc1:

Energy above the relaxed shape: 2.11 eV

| atom | x (Å) | y (Å) | z (Å) | Fx (eV/Å) | Fy (eV/Å) | Fz (eV/Å) |
| --- | --- | --- | --- | --- | --- | --- |
| C1 | -3.75 | -2.00 | 0.24 | 3.50 | 0.26 | -0.42 |
| S2 | -3.36 | -1.05 | 1.72 | 0.31 | 1.11 | 0.68 |
| O3 | -2.36 | -1.76 | 2.54 | -0.33 | -0.42 | -0.40 |
| C4 | -2.42 | 0.30 | 0.94 | -7.88 | -2.98 | -1.16 |
| C5 | -1.26 | 0.48 | 1.24 | 9.61 | 0.63 | 3.02 |
| C6 | -0.37 | 1.57 | 0.64 | 3.94 | -2.20 | 4.29 |
| O7 | -1.04 | 2.26 | -0.21 | -2.76 | 3.07 | -3.58 |
| C8 | 0.88 | 0.86 | -0.04 | -1.47 | 3.35 | 6.03 |
| C9 | 2.10 | 0.89 | 0.59 | 1.09 | 2.03 | 3.83 |
| C10 | 3.22 | 0.39 | 0.03 | 2.36 | -1.53 | -0.70 |
| C11 | 3.10 | -0.28 | -1.22 | 0.16 | 0.74 | 0.61 |
| C12 | 4.25 | -0.92 | -1.85 | -1.02 | 0.66 | 0.43 |
| N13 | 5.16 | -1.42 | -2.36 | 0.23 | -0.16 | -0.09 |
| C14 | 1.85 | -0.23 | -1.84 | 2.47 | -1.35 | -0.05 |
| C15 | 0.77 | 0.31 | -1.19 | -0.81 | -2.41 | -6.09 |
| H16 | -4.31 | -1.48 | -0.49 | -0.42 | 0.85 | -0.50 |
| H17 | -2.71 | -2.28 | -0.16 | -1.65 | 0.09 | 0.35 |
| H18 | -4.29 | -2.84 | 0.55 | -0.70 | -1.46 | 0.56 |
| H19 | -3.02 | 0.80 | 0.24 | -0.61 | 1.19 | -1.00 |
| H20 | -0.68 | -0.23 | 1.95 | -1.29 | 1.14 | -1.02 |
| H21 | 0.09 | 2.27 | 1.52 | -0.89 | -1.70 | -1.51 |
| H22 | -0.51 | 2.96 | -0.59 | -0.17 | -0.12 | 0.02 |
| H23 | 2.26 | 1.41 | 1.66 | -0.81 | -1.12 | -2.44 |
| H24 | 4.21 | 0.42 | 0.55 | -1.21 | 0.02 | -0.59 |
| H25 | 1.86 | -0.76 | -2.78 | -0.85 | 0.10 | -0.46 |
| H26 | -0.13 | 0.28 | -1.78 | -0.82 | 0.21 | 0.20 |

NCC(=O)/C=C\[C@@H](O)CCl:

Energy above the relaxed shape: 3.66 eV

| atom | x (Å) | y (Å) | z (Å) | Fx (eV/Å) | Fy (eV/Å) | Fz (eV/Å) |
| --- | --- | --- | --- | --- | --- | --- |
| N1 | -2.46 | -2.63 | 0.84 | 3.15 | -4.11 | -2.99 |
| C2 | -1.08 | -2.45 | 0.83 | 0.28 | 2.92 | -4.55 |
| C3 | -0.59 | -0.89 | 0.43 | -2.82 | -1.54 | 4.73 |
| O4 | -1.49 | -0.05 | 0.58 | 1.46 | -0.88 | -1.44 |
| C5 | 0.85 | -0.74 | 0.51 | -3.32 | 10.23 | -5.79 |
| C6 | 1.39 | 0.46 | -0.13 | -5.25 | -3.77 | 2.55 |
| C7 | 0.61 | 1.66 | -0.67 | -3.13 | -4.83 | 0.89 |
| O8 | -0.17 | 2.22 | 0.39 | 2.63 | 2.71 | -0.92 |
| C9 | 1.57 | 2.56 | -1.34 | -2.84 | 5.08 | 5.25 |
| Cl10 | 2.30 | 1.87 | -2.63 | 1.71 | -1.02 | -2.34 |
| H11 | -2.87 | -2.21 | 1.51 | -3.23 | 3.36 | 5.14 |
| H12 | -2.89 | -2.47 | 0.00 | -1.08 | 0.50 | -2.11 |
| H13 | -0.66 | -2.83 | 1.67 | 1.59 | -0.45 | 2.85 |
| H14 | -0.59 | -2.96 | 0.01 | -0.18 | -0.95 | -0.33 |
| H15 | 1.32 | -1.48 | 0.83 | 4.23 | -5.51 | 2.34 |
| H16 | 2.37 | 0.44 | -0.18 | 4.85 | 0.41 | -0.34 |
| H17 | -0.12 | 1.15 | -1.43 | 1.01 | 1.22 | 0.78 |
| H18 | -0.96 | 1.81 | 0.73 | -0.21 | -1.48 | -0.80 |
| H19 | 0.90 | 3.46 | -1.52 | 1.10 | -0.81 | -0.80 |
| H20 | 2.16 | 3.01 | -0.42 | 0.03 | -1.08 | -2.13 |

C=C[C@@H](OC/C=C\O)S(C)(=O)=O:

Energy above the relaxed shape: 9.81 eV

| atom | x (Å) | y (Å) | z (Å) | Fx (eV/Å) | Fy (eV/Å) | Fz (eV/Å) |
| --- | --- | --- | --- | --- | --- | --- |
| C1 | 0.36 | -2.84 | 0.56 | -1.71 | -5.34 | -1.01 |
| C2 | 1.01 | -1.87 | 1.11 | -6.82 | 3.50 | -13.44 |
| C3 | 1.00 | -0.49 | 0.31 | 3.69 | -3.02 | 4.30 |
| O4 | 0.20 | -0.51 | -0.72 | -2.53 | -1.67 | 0.86 |
| C5 | 0.62 | 0.26 | -1.74 | 3.98 | 2.71 | -1.48 |
| C6 | -0.48 | 0.69 | -2.56 | 1.12 | -0.20 | 0.69 |
| C7 | -1.32 | 1.66 | -2.45 | 8.60 | 0.86 | 10.51 |
| O8 | -1.25 | 2.47 | -1.20 | 0.05 | -1.04 | -1.87 |
| S9 | 0.55 | 0.63 | 1.64 | -4.95 | 8.14 | -5.96 |
| C10 | -1.27 | 0.30 | 2.01 | 9.56 | -20.36 | -15.93 |
| O11 | 0.57 | 2.13 | 0.91 | 0.08 | -5.53 | 2.58 |
| O12 | 1.19 | 0.48 | 2.84 | 3.46 | -0.98 | 4.00 |
| H13 | 0.57 | -3.93 | 1.14 | -1.11 | 2.84 | -1.87 |
| H14 | -0.33 | -2.83 | -0.45 | 2.13 | 0.06 | 2.83 |
| H15 | 1.44 | -1.92 | 1.87 | 7.26 | -0.79 | 12.04 |
| H16 | 2.13 | -0.35 | 0.12 | -1.56 | 0.50 | 0.02 |
| H17 | 1.63 | -0.17 | -2.15 | -2.24 | 0.00 | -0.47 |
| H18 | 1.05 | 1.17 | -1.38 | 0.12 | 0.76 | 0.87 |
| H19 | -0.58 | 0.22 | -3.39 | -0.78 | -3.45 | -5.45 |
| H20 | -2.11 | 1.93 | -2.78 | -9.23 | 2.79 | -5.45 |
| H21 | -0.47 | 2.27 | -0.63 | -0.62 | 0.04 | -0.46 |
| H22 | -1.48 | 0.87 | 2.53 | -6.46 | 16.93 | 15.40 |
| H23 | -1.62 | 0.38 | 0.95 | -0.72 | -0.55 | 1.11 |
| H24 | -1.08 | -0.91 | 2.54 | -1.29 | 3.80 | -1.83 |

Clc1ccc([C@@H]2COCO2)cc1:

Energy above the relaxed shape: 0.37 eV

| atom | x (Å) | y (Å) | z (Å) | Fx (eV/Å) | Fy (eV/Å) | Fz (eV/Å) |
| --- | --- | --- | --- | --- | --- | --- |
| Cl1 | 1.39 | -0.52 | -4.55 | 0.08 | 0.07 | -0.48 |
| C2 | 0.73 | -0.28 | -2.99 | 0.57 | -0.59 | 0.09 |
| C3 | 0.99 | -1.22 | -2.02 | -0.65 | -0.02 | 1.02 |
| C4 | 0.46 | -1.04 | -0.74 | 0.09 | 0.24 | 1.31 |
| C5 | -0.28 | 0.11 | -0.39 | -0.17 | 0.39 | -2.52 |
| C6 | -0.77 | 0.37 | 0.97 | -2.66 | 0.07 | 0.39 |
| C7 | 0.23 | 0.95 | 1.90 | 1.36 | 2.43 | 0.31 |
| O8 | -0.19 | 0.54 | 3.17 | -0.08 | -0.57 | 0.21 |
| C9 | -0.56 | -0.80 | 2.93 | -0.38 | -0.05 | 0.44 |
| O10 | -1.14 | -0.85 | 1.66 | -0.15 | 0.45 | -0.86 |
| C11 | -0.56 | 1.05 | -1.43 | 1.11 | -1.03 | 1.09 |
| C12 | 0.00 | 0.84 | -2.69 | -1.45 | 2.08 | -0.79 |
| H13 | 1.55 | -2.11 | -2.21 | 0.28 | -0.24 | -0.31 |
| H14 | 0.66 | -1.74 | 0.08 | -0.08 | 0.20 | -0.79 |
| H15 | -1.72 | 1.02 | 0.96 | 1.38 | -0.78 | -0.20 |
| H16 | 1.24 | 0.56 | 1.65 | -0.22 | 0.15 | 0.20 |
| H17 | 0.26 | 2.10 | 1.91 | 0.01 | -1.69 | -0.17 |
| H18 | -1.28 | -1.12 | 3.68 | -0.11 | 0.12 | 0.16 |
| H19 | 0.27 | -1.48 | 2.92 | 0.80 | -0.18 | 0.26 |
| H20 | -1.08 | 1.96 | -1.20 | -0.17 | -0.08 | -0.13 |
| H21 | -0.22 | 1.61 | -3.48 | 0.45 | -0.97 | 0.77 |

O=CC[C@@H](COC(F)(F)F)c1ccc(F)cc1:

Energy above the relaxed shape: 1.27 eV

| atom | x (Å) | y (Å) | z (Å) | Fx (eV/Å) | Fy (eV/Å) | Fz (eV/Å) |
| --- | --- | --- | --- | --- | --- | --- |
| O1 | 3.32 | 0.29 | 1.69 | 0.03 | -0.02 | 0.01 |
| C2 | 2.52 | -0.54 | 2.04 | -0.02 | 0.01 | -0.01 |
| C3 | 1.08 | -0.58 | 1.59 | 0.01 | -0.03 | 0.01 |
| C4 | 0.74 | 0.45 | 0.52 | 0.28 | 1.42 | 0.66 |
| C5 | 1.46 | 0.16 | -0.80 | -0.12 | 2.08 | 1.83 |
| O6 | 1.02 | -1.11 | -0.96 | 2.10 | -4.28 | -6.76 |
| C7 | 1.63 | -1.58 | -2.37 | -0.96 | 0.02 | 1.71 |
| F8 | 1.20 | -0.82 | -3.39 | -0.06 | -0.19 | 1.15 |
| F9 | 2.97 | -1.53 | -2.39 | -0.98 | 0.17 | 0.64 |
| F10 | 1.25 | -2.82 | -2.59 | -0.05 | 0.67 | 0.56 |
| C11 | -0.75 | 0.61 | 0.34 | 0.05 | 0.00 | -0.04 |
| C12 | -1.34 | 1.87 | 0.51 | -0.04 | -0.03 | -0.01 |
| C13 | -2.71 | 2.05 | 0.37 | 0.05 | -0.04 | -0.01 |
| C14 | -3.48 | 0.96 | 0.04 | -0.01 | 0.02 | -0.01 |
| F15 | -4.81 | 1.13 | -0.11 | -0.02 | 0.00 | 0.00 |
| C16 | -2.95 | -0.30 | -0.14 | 0.03 | 0.01 | 0.01 |
| C17 | -1.57 | -0.47 | 0.02 | -0.11 | -0.03 | 0.02 |
| H18 | 2.81 | -1.34 | 2.75 | -0.01 | 0.01 | 0.00 |
| H19 | 0.85 | -1.59 | 1.26 | 0.02 | 0.06 | 0.09 |
| H20 | 0.47 | -0.41 | 2.48 | -0.01 | 0.03 | 0.02 |
| H21 | 1.14 | 1.41 | 0.84 | -0.12 | 0.07 | 0.24 |
| H22 | 2.53 | 0.23 | -0.67 | 0.10 | -0.01 | -0.03 |
| H23 | 1.12 | 0.85 | -1.57 | -0.09 | 0.00 | -0.13 |
| H24 | -0.71 | 2.71 | 0.77 | 0.01 | 0.01 | 0.01 |
| H25 | -3.17 | 3.02 | 0.50 | -0.02 | 0.04 | 0.00 |
| H26 | -3.59 | -1.13 | -0.40 | -0.01 | -0.01 | 0.00 |
| H27 | -1.15 | -1.45 | -0.13 | -0.05 | 0.04 | 0.04 |